Reaction enthalpies from bond strengths (calculated, isolated molecules, 298.15 K, bond dissociation enthalpies in kJ/mol, ±2 kJ/mol):

CCCN(C)C(=O)CC(=O)O + [H][H] -> O=CCC(=O)O + CCCNC
Broken: C-N in CCCN(C)C(=O)CC(=O)O 396, H-H in [H][H] 435
Formed: C-H in O=CCC(=O)O 377, N-H in CCCNC 391
ΔH = 831 - 768 = 63 kJ/mol